**Conformers (calculated, gas phase, atoms numbered as in the SMILES, hydrogens last, from a machine-learned potential, ±0.004 eV)**

NN[C@]12CCC[C@@H](Cc3ncn[nH]3)C[C@]1(N)C2

conformer: shape | energy above the lowest (eV)
1: H18-N1-N2-C3 -85°; N1-N2-C3-C4 -77°; C6-C7-C8-C9 63°; C7-C8-C9-N10 -173°; C14-C15-N16-H34 -97°; hydrogen bond N13-H···N16 1.97 Å | 0.000
2: H18-N1-N2-C3 -84°; N1-N2-C3-C4 -78°; C6-C7-C8-C9 56°; C7-C8-C9-N10 27°; C14-C15-N16-H34 9°; hydrogen bond N16-H···N10 2.28 Å | 0.020
3: H18-N1-N2-C3 32°; N1-N2-C3-C4 -78°; C6-C7-C8-C9 -65°; C7-C8-C9-N10 -53°; C14-C15-N16-H34 -66° | 0.123
4: H18-N1-N2-C3 -76°; N1-N2-C3-C4 -75°; C6-C7-C8-C9 54°; C7-C8-C9-N10 35°; C14-C15-N16-H34 11° | 0.131

CP(C)[C@H]1N[C@@H]1CC#N

1: C1-P2-C4-N5 97°; N5-C6-C7-C8 -153° | 0.000
2: C1-P2-C4-N5 93°; N5-C6-C7-C8 86° | 0.040
3: C1-P2-C4-N5 -36°; N5-C6-C7-C8 -38° | 0.071

CC(=O)Nc1ccc(S(C)(=O)=O)cc1Cc1nc[nH]n1

1: C1-C2-N4-C5 -176°; C2-N4-C5-C6 28°; C7-C8-S9-C10 -86°; C13-C14-C15-C16 105°; C14-C15-C16-N17 74°; hydrogen bond N4-H···N17 1.98 Å | 0.000
2: C1-C2-N4-C5 -178°; C2-N4-C5-C6 23°; C7-C8-S9-C10 89°; C13-C14-C15-C16 105°; C14-C15-C16-N17 77°; hydrogen bond N4-H···N17 1.99 Å | 0.009
3: C1-C2-N4-C5 177°; C2-N4-C5-C6 -16°; C7-C8-S9-C10 -90°; C13-C14-C15-C16 -106°; C14-C15-C16-N17 81°; hydrogen bond N4-H···N20 2.10 Å | 0.064
4: C1-C2-N4-C5 180°; C2-N4-C5-C6 -27°; C7-C8-S9-C10 86°; C13-C14-C15-C16 -104°; C14-C15-C16-N17 92°; hydrogen bond N4-H···N20 2.04 Å | 0.068

CC(=O)N[C@H]1C[C@H](C#N)[C@H]2C[C@@]12N(C)C

1: C1-C2-N4-C5 -178°; C2-N4-C5-C6 74°; C11-C12-N13-C14 82° | 0.000
2: C1-C2-N4-C5 -178°; C2-N4-C5-C6 -55°; C11-C12-N13-C14 -150° | 0.034
3: C1-C2-N4-C5 168°; C2-N4-C5-C6 67°; C11-C12-N13-C14 -8° | 0.066
4: C1-C2-N4-C5 172°; C2-N4-C5-C6 65°; C11-C12-N13-C14 -134° | 0.067
5: C1-C2-N4-C5 4°; C2-N4-C5-C6 95°; C11-C12-N13-C14 80° | 0.091

CC(=O)N[C@H]1C[C@H](C#N)[C@@H]2C[C@@]21N(C)C

1: C1-C2-N4-C5 171°; C2-N4-C5-C6 74°; C11-C12-N13-C14 -71° | 0.000
2: C1-C2-N4-C5 -180°; C2-N4-C5-C6 -51°; C11-C12-N13-C14 140° | 0.102
3: C1-C2-N4-C5 -168°; C2-N4-C5-C6 -68°; C11-C12-N13-C14 72° | 0.115
4: C1-C2-N4-C5 -12°; C2-N4-C5-C6 87°; C11-C12-N13-C14 52° | 0.203
5: C1-C2-N4-C5 10°; C2-N4-C5-C6 90°; C11-C12-N13-C14 138° | 0.241

CCOc1cccc(OC(F)(F)F)c1

1: C1-C2-O3-C4 -180°; C2-O3-C4-C5 -180°; C7-C8-O9-C10 1°; C8-O9-C10-F11 -61° | 0.000
2: C1-C2-O3-C4 -180°; C2-O3-C4-C5 0°; C7-C8-O9-C10 180°; C8-O9-C10-F11 61° | 0.007
3: C1-C2-O3-C4 180°; C2-O3-C4-C5 -180°; C7-C8-O9-C10 -179°; C8-O9-C10-F11 180° | 0.008
4: C1-C2-O3-C4 179°; C2-O3-C4-C5 1°; C7-C8-O9-C10 0°; C8-O9-C10-F11 -61° | 0.010
5: C1-C2-O3-C4 -76°; C2-O3-C4-C5 174°; C7-C8-O9-C10 -98°; C8-O9-C10-F11 177° | 0.032